**Geometry and vibrations (calculated, gas phase, Å, at the energy minimum)**

[SiH3]/C=C\C=N/c1ccccc1, C9H11NSi:

22
C9H11NSi
Si 2.230 2.325 2.797
C 1.045 0.947 2.381
C 0.605 0.526 1.180
C 1.039 1.100 -0.095
N 0.669 0.736 -1.264
C -0.305 -0.278 -1.405
C 0.078 -1.531 -1.882
C -0.876 -2.523 -2.068
C -2.219 -2.269 -1.808
C -2.602 -1.011 -1.356
C -1.651 -0.017 -1.152
H 1.632 3.136 3.874
H 2.519 3.193 1.643
H 3.494 1.746 3.295
H 0.656 0.405 3.240
H -0.094 -0.299 1.120
H 1.772 1.900 -0.052
H 1.122 -1.715 -2.097
H -0.568 -3.497 -2.424
H -2.959 -3.041 -1.962
H -3.643 -0.800 -1.158
H -1.944 0.965 -0.805

Frequencies (harmonic, cm-1): 14, 42, 48, 75, 153, 209, 232, 320, 387, 409, 483, 519, 523, 610, 625, 660, 693, 710, 756, 784, 793, 808, 850, 920, 949, 962, 969, 973, 982, 1000, 1016, 1028, 1046, 1078, 1096, 1170, 1188, 1218, 1243, 1310, 1351, 1376, 1428, 1483, 1522, 1611, 1626, 1646, 1676, 2253, 2258, 2270, 3119, 3139, 3169, 3180, 3185, 3195, 3200, 3210
Zero-point energy: 447.1 kJ/mol
Entropy at 298.15 K (vibrations below 60 cm^-1 counted as 60): 441.8 J/(mol K)
Rotational constants (GHz): 2.791, 0.390, 0.378

[SiH3]/C=C\C=N\c1ccccc1, C9H11NSi:

22
C9H11NSi
Si -1.482 -2.423 1.411
C -1.988 -2.739 -0.365
C -1.650 -1.991 -1.430
C -0.798 -0.809 -1.317
N -0.268 -0.515 -0.191
C 0.505 0.655 -0.075
C 1.670 0.593 0.690
C 2.468 1.719 0.833
C 2.096 2.923 0.242
C 0.917 2.994 -0.493
C 0.122 1.866 -0.655
H -0.045 -2.641 1.650
H -2.209 -3.453 2.192
H -1.925 -1.108 1.906
H -2.620 -3.600 -0.559
H -2.002 -2.241 -2.424
H -0.620 -0.205 -2.210
H 1.938 -0.347 1.153
H 3.378 1.660 1.414
H 2.712 3.802 0.365
H 0.611 3.932 -0.935
H -0.809 1.927 -1.202

Frequencies (harmonic, cm-1): 30, 58, 94, 139, 162, 265, 308, 332, 406, 417, 444, 511, 552, 621, 629, 638, 674, 706, 748, 775, 791, 849, 900, 919, 926, 969, 984, 998, 999, 1003, 1010, 1014, 1022, 1046, 1099, 1172, 1176, 1190, 1254, 1316, 1350, 1368, 1413, 1486, 1526, 1602, 1628, 1645, 1676, 2208, 2258, 2265, 3057, 3143, 3168, 3181, 3188, 3196, 3203, 3212
Zero-point energy: 448.1 kJ/mol
Entropy at 298.15 K (vibrations below 60 cm^-1 counted as 60): 427.7 J/(mol K)
Rotational constants (GHz): 2.299, 0.494, 0.433

N#CCNC(=O)NC[N+](=O)[O-], C4H6N4O3:

17
C4H6N4O3
N 0.819 -1.881 -3.686
C 0.997 -1.922 -2.545
C 1.174 -1.996 -1.084
N 0.079 -1.399 -0.356
C 0.101 -0.036 -0.174
O 1.057 0.659 -0.435
N -1.082 0.478 0.340
C -1.047 1.819 0.778
N -0.318 1.989 2.107
O -0.031 0.987 2.737
O -0.112 3.139 2.446
H 2.085 -1.467 -0.815
H 1.277 -3.039 -0.797
H -0.822 -1.833 -0.460
H -1.630 -0.153 0.902
H -2.043 2.209 0.959
H -0.505 2.444 0.080

Frequencies (harmonic, cm-1): 26, 44, 52, 78, 86, 234, 237, 311, 326, 354, 375, 479, 527, 546, 566, 631, 715, 724, 780, 895, 898, 917, 1040, 1104, 1120, 1232, 1250, 1303, 1311, 1361, 1391, 1410, 1464, 1467, 1525, 1570, 1634, 1794, 2297, 3095, 3127, 3151, 3204, 3618, 3626
Zero-point energy: 322.4 kJ/mol
Entropy at 298.15 K (vibrations below 60 cm^-1 counted as 60): 441.5 J/(mol K)
Rotational constants (GHz): 3.453, 0.481, 0.469

CC(=O)O[C@H](Cl)CS, C4H7ClO2S:

15
C4H7ClO2S
C 0.665 -1.542 1.897
C 0.835 -0.254 1.157
O 1.727 0.533 1.288
O -0.200 -0.073 0.281
C -0.190 1.134 -0.439
Cl -0.966 2.416 0.541
C -0.982 0.932 -1.706
S -0.172 -0.217 -2.844
H 1.546 -1.731 2.498
H -0.212 -1.468 2.538
H 0.496 -2.357 1.197
H 0.830 1.459 -0.618
H -1.987 0.596 -1.467
H -1.051 1.880 -2.235
H -0.339 -1.308 -2.091

Frequencies (harmonic, cm-1): 53, 60, 93, 121, 164, 195, 259, 292, 369, 430, 463, 597, 650, 737, 762, 815, 896, 969, 1028, 1072, 1079, 1130, 1216, 1246, 1276, 1322, 1386, 1414, 1465, 1480, 1487, 1831, 2714, 3067, 3090, 3142, 3143, 3157, 3186
Zero-point energy: 286.2 kJ/mol
Entropy at 298.15 K (vibrations below 60 cm^-1 counted as 60): 415.9 J/(mol K)
Rotational constants (GHz): 1.538, 1.052, 0.704

CN(CC(F)(F)F)C(=O)Cc1ccc(C#N)cc1, C12H11F3N2O:

29
C12H11F3N2O
C -0.777 -1.882 -0.365
N 0.673 -1.825 -0.465
C 1.448 -2.703 0.374
C 1.476 -2.248 1.819
F 2.273 -3.040 2.539
F 0.256 -2.294 2.377
F 1.915 -0.996 1.942
C 1.355 -0.883 -1.190
O 2.573 -0.833 -1.200
C 0.529 0.130 -1.961
C -0.169 1.101 -1.040
C -1.485 1.492 -1.278
C -2.124 2.390 -0.434
C -1.442 2.903 0.669
C -2.101 3.824 1.549
N -2.639 4.566 2.257
C -0.122 2.519 0.918
C 0.506 1.624 0.065
H -1.064 -2.899 -0.109
H -1.166 -1.210 0.400
H -1.234 -1.633 -1.318
H 2.473 -2.714 0.013
H 1.036 -3.711 0.357
H -0.198 -0.360 -2.608
H 1.239 0.657 -2.596
H -2.017 1.091 -2.130
H -3.144 2.691 -0.620
H 0.400 2.919 1.774
H 1.527 1.324 0.260

Frequencies (harmonic, cm-1): 21, 25, 41, 54, 69, 88, 121, 142, 151, 160, 238, 262, 269, 304, 337, 376, 407, 410, 438, 465, 498, 536, 547, 550, 560, 591, 656, 657, 686, 718, 771, 802, 838, 848, 858, 871, 943, 958, 979, 997, 1042, 1043, 1123, 1130, 1149, 1160, 1201, 1208, 1217, 1227, 1237, 1288, 1298, 1308, 1325, 1346, 1360, 1421, 1439, 1449, 1466, 1476, 1495, 1504, 1531, 1548, 1612, 1660, 1732, 2282, 3048, 3069, 3082, 3121, 3122, 3154, 3159, 3179, 3186, 3210, 3211
Zero-point energy: 568.6 kJ/mol
Entropy at 298.15 K (vibrations below 60 cm^-1 counted as 60): 552.3 J/(mol K)
Rotational constants (GHz): 0.675, 0.248, 0.212

C=C[C@H](C=O)C[C@H](C=C)c1ccccc1, C14H16O:

31
C14H16O
C 2.818 -0.127 2.596
C 1.525 -0.448 2.609
C 0.507 0.091 1.641
C -0.378 1.042 2.421
O -1.535 0.835 2.698
C -0.271 -1.030 0.960
C -1.266 -0.546 -0.100
C -1.961 -1.676 -0.811
C -1.782 -2.980 -0.599
C -0.597 0.371 -1.104
C 0.340 -0.131 -2.009
C 0.994 0.715 -2.896
C 0.715 2.080 -2.896
C -0.222 2.588 -2.005
C -0.872 1.737 -1.115
H 3.505 -0.539 3.320
H 3.220 0.550 1.853
H 1.147 -1.131 3.363
H 1.036 0.698 0.899
H 0.128 1.961 2.767
H 0.453 -1.704 0.496
H -0.810 -1.601 1.718
H -2.036 0.039 0.408
H -2.671 -1.364 -1.569
H -1.090 -3.356 0.141
H -2.338 -3.711 -1.168
H 0.552 -1.193 -2.019
H 1.717 0.312 -3.591
H 1.222 2.738 -3.586
H -0.448 3.646 -2.000
H -1.601 2.136 -0.420

Frequencies (harmonic, cm-1): 26, 43, 50, 70, 86, 95, 129, 141, 198, 232, 268, 284, 322, 348, 412, 413, 428, 510, 547, 565, 627, 664, 673, 702, 716, 774, 805, 847, 864, 929, 933, 943, 948, 962, 983, 991, 997, 1007, 1019, 1020, 1027, 1032, 1050, 1099, 1129, 1154, 1158, 1172, 1198, 1219, 1229, 1263, 1295, 1316, 1323, 1332, 1345, 1370, 1378, 1388, 1419, 1455, 1458, 1485, 1488, 1530, 1631, 1651, 1683, 1688, 1774, 2926, 3036, 3039, 3052, 3089, 3142, 3144, 3150, 3157, 3166, 3171, 3185, 3193, 3206, 3239, 3241
Zero-point energy: 684.6 kJ/mol
Entropy at 298.15 K (vibrations below 60 cm^-1 counted as 60): 515.4 J/(mol K)
Rotational constants (GHz): 0.689, 0.459, 0.381